Computed positions (Å) and forces (eV/Å, ±0.009), distorted molecules. Atoms in the order of the SMILES, hydrogens last

**F[C@H]1CC[C@H]1C(F)(F)F**

Energy above the relaxed shape: 5.19 eV

15
positions, forces
F 1.88 -0.78 1.04 -0.35 -0.34 -0.76
C 1.22 -0.31 -0.04 3.67 6.37 -2.26
C 0.36 -0.97 -0.98 -2.88 -6.01 -0.45
C -0.46 0.28 -1.00 -9.52 -5.28 -7.53
C 0.07 0.88 0.04 1.10 -6.25 10.44
C -0.71 0.66 1.48 1.15 -5.11 -4.97
F 0.09 0.90 2.40 1.94 1.19 3.10
F -1.10 -0.74 1.65 0.78 2.01 -0.44
F -1.80 1.27 1.57 -2.84 2.29 0.49
H 1.98 0.36 -0.92 -1.05 -1.89 2.98
H 0.55 -1.45 -1.96 1.26 0.82 0.45
H -0.08 -1.97 -0.48 0.00 2.41 -0.48
H -1.80 -0.10 -0.90 3.67 1.36 -0.04
H -0.53 0.77 -1.94 0.39 0.46 -0.60
H 0.35 1.76 0.13 2.68 7.97 0.09

**O=[N+]([O-])[C@H]1CC[C@@H]1c1ccc(Cl)cc1**

Energy above the relaxed shape: 0.52 eV

24
positions, forces
O 0.10 -0.09 -3.47 -0.68 0.00 0.02
N 0.95 -0.43 -2.68 3.56 0.17 -0.26
O 2.20 -0.18 -2.86 -2.52 -0.52 0.48
C 0.60 -1.14 -1.40 -0.67 2.43 -0.87
C 1.50 -2.20 -0.90 0.96 -2.19 0.00
C 1.29 -1.64 0.53 -0.11 -0.13 -0.27
C 0.90 -0.29 -0.14 -0.26 -0.64 0.50
C -0.17 0.54 0.50 0.07 -0.79 -0.53
C -1.06 1.28 -0.31 1.70 -0.74 -0.16
C -1.98 2.07 0.27 -1.89 1.48 -3.70
C -2.16 2.11 1.59 0.14 -0.08 2.65
Cl -3.37 3.08 2.30 -0.62 0.52 0.23
C -1.35 1.38 2.42 1.58 -1.77 0.95
C -0.33 0.52 1.87 -2.00 2.37 -0.36
H -0.45 -1.37 -1.54 -0.06 -0.30 0.28
H 1.17 -3.24 -1.13 0.40 0.86 0.30
H 2.55 -2.07 -1.27 -0.78 0.07 0.25
H 2.15 -1.65 1.20 -0.13 -0.04 0.01
H 0.42 -2.13 0.99 0.37 0.31 -0.03
H 1.81 0.29 -0.29 0.00 -0.03 -0.25
H -0.92 1.25 -1.38 -0.17 0.07 0.08
H -2.64 2.69 -0.39 0.59 -0.57 0.74
H -1.47 1.39 3.51 -0.09 0.14 -0.66
H 0.31 -0.01 2.51 0.59 -0.63 0.61